Relaxed molecules: computed positions (Å); atoms in the order of the SMILES, hydrogens last

atom x y z
C1 -1.886 0.864 2.935
C2 -2.339 0.465 1.557
O3 -3.507 0.312 1.261
N4 -1.322 0.237 0.659
C5 -1.613 -0.106 -0.670
Br6 -1.892 1.525 -1.812
C7 -0.580 -0.993 -1.345
C8 0.790 -0.381 -1.636
S9 1.919 -0.484 -0.267
C10 3.439 0.080 -0.959
O11 1.529 0.475 0.739
O12 2.062 -1.861 0.102
H13 -0.867 1.247 2.945
H14 -1.935 -0.011 3.581
H15 -2.570 1.612 3.324
H16 -0.373 0.481 0.905
H17 -2.596 -0.561 -0.699
H18 -0.461 -1.893 -0.737
H19 -1.000 -1.300 -2.302
H20 1.276 -0.937 -2.438
H21 0.711 0.667 -1.926
H22 3.747 -0.596 -1.752
H23 4.157 0.060 -0.142
H24 3.312 1.096 -1.323

Bonds of each atom but hydrogen, with their lengths:
C1: C2 1.504, H13 1.089, H14 1.089, H15 1.086
C2: C1 1.504, O3 1.215, N4 1.376
O3: C2 1.215
N4: C2 1.376, C5 1.403, H16 1.010
C5: N4 1.403, Br6 2.011, C7 1.520, H17 1.084
Br6: C5 2.011
C7: C5 1.520, C8 1.528, H18 1.093, H19 1.089
C8: C7 1.528, S9 1.777, H20 1.090, H21 1.090
S9: C8 1.777, C10 1.763, O11 1.444, O12 1.433
C10: S9 1.763, H22 1.087, H23 1.088, H24 1.087
O11: S9 1.444
O12: S9 1.433

Double bonds: C2=O3, S9=O11, S9=O12

SMILES: CC(=O)N[C@@H](Br)CCS(C)(=O)=O


atom x y z
C1 -0.835 -1.550 1.613
C2 -0.424 -1.007 0.467
C3 -1.230 -1.072 -0.795
C4 0.901 -0.292 0.374
C5 0.752 1.135 -0.054
O6 0.011 1.864 0.808
C7 1.293 1.614 -1.176
Br8 1.067 3.423 -1.661
H9 -1.780 -2.072 1.678
H10 -0.241 -1.480 2.513
H11 -1.488 -0.069 -1.139
H12 -0.656 -1.543 -1.594
H13 -2.147 -1.635 -0.647
H14 1.544 -0.797 -0.348
H15 1.398 -0.313 1.344
H16 -0.044 2.769 0.474
H17 1.879 1.024 -1.858

Bonds of each atom but hydrogen, with their lengths:
C1: C2 1.333, H9 1.082, H10 1.081
C2: C1 1.333, C3 1.499, C4 1.508
C3: C2 1.499, H11 1.091, H12 1.091, H13 1.086
C4: C2 1.508, C5 1.497, H14 1.091, H15 1.090
C5: C4 1.497, O6 1.350, C7 1.335
O6: C5 1.350, H16 0.966
C7: C5 1.335, Br8 1.886, H17 1.075
Br8: C7 1.886

Double bonds: C1=C2, C5=C7

SMILES: C=C(C)C/C(O)=C/Br